Bond dissociation enthalpies, calculated (gas phase, 298.15 K, ±0.5 kcal/mol):

COCC(C)CO

bond: radicals formed; bond dissociation enthalpy (kcal/mol)
C-O: methyl radical, [CH3] + CC(C[O])CO; 85.0
C-C: [CH2]OC + C[CH]CO; 87.5
C-O: methoxy radical, C[O] + [CH2]C(C)CO; 87.7
C-C: C[CH]COC + [CH2]O; 88.0
C-C: COC[CH]CO + methyl radical, [CH3]; 90.7
C-H: COCC(C)[CH]O + hydrogen atom, [H]; 94.6
C-O: [CH2]C(C)COC + hydroxyl radical, [OH]; 96.1
C-H: CO[CH]C(C)CO + hydrogen atom, [H]; 96.6
C-H: [CH2]OCC(C)CO + hydrogen atom, [H]; 97.4
C-H: COC[C](C)CO + hydrogen atom, [H]; 98.6
C-H: [CH2]C(CO)COC + hydrogen atom, [H]; 101.8
O-H: COCC(C)C[O] + hydrogen atom, [H]; 105.9

COCC(CO)C1CC1

C-O: methyl radical, [CH3] + [O]CC(CO)C1CC1; 84.5
C-C: [CH2]OC + OC[CH]C1CC1; 85.8
C-C: COC[CH]C1CC1 + [CH2]O; 86.4
C-O: methoxy radical, C[O] + [CH2]C(CO)C1CC1; 87.4
C-H: COCC([CH]O)C1CC1 + hydrogen atom, [H]; 93.6
C-H: CO[CH]C(CO)C1CC1 + hydrogen atom, [H]; 95.8
C-O: [CH2]C(COC)C1CC1 + hydroxyl radical, [OH]; 96.2
C-H: COC[C](CO)C1CC1 + hydrogen atom, [H]; 96.5
C-H: [CH2]OCC(CO)C1CC1 + hydrogen atom, [H]; 96.9
C-C: COC[CH]CO + [CH]1CC1; 99.6
O-H: COCC(C[O])C1CC1 + hydrogen atom, [H]; 105.9
C-H: COCC(CO)[C]1CC1 + hydrogen atom, [H]; 106.5
C-H: COCC(CO)C1[CH]C1 + hydrogen atom, [H]; 109.2

COCC(CO)CO

C-O: methyl radical, [CH3] + [O]CC(CO)CO; 84.0
C-O: methoxy radical, C[O] + [CH2]C(CO)CO; 87.2
C-C: COC[CH]CO + [CH2]O; 88.1
C-C: [CH2]OC + OC[CH]CO; 88.4
C-H: COCC([CH]O)CO + hydrogen atom, [H]; 94.6
C-O: [CH2]C(CO)COC + hydroxyl radical, [OH]; 95.0
C-H: CO[CH]C(CO)CO + hydrogen atom, [H]; 95.5
C-H: [CH2]OCC(CO)CO + hydrogen atom, [H]; 97.0
C-H: COC[C](CO)CO + hydrogen atom, [H]; 98.7
O-H: COCC(C[O])CO + hydrogen atom, [H]; 106.3

COCC(F)CO

C-O: methyl radical, [CH3] + [O]CC(F)CO; 83.9
C-O: methoxy radical, C[O] + [CH2]C(F)CO; 85.4
C-C: [CH2]OC + OC[CH]F; 88.7
C-C: COC[CH]F + [CH2]O; 89.7
C-H: COCC(F)[CH]O + hydrogen atom, [H]; 93.1
C-H: CO[CH]C(F)CO + hydrogen atom, [H]; 94.1
C-O: [CH2]C(F)COC + hydroxyl radical, [OH]; 95.8
C-H: [CH2]OCC(F)CO + hydrogen atom, [H]; 96.9
C-H: COC[C](F)CO + hydrogen atom, [H]; 99.3
O-H: COCC(F)C[O] + hydrogen atom, [H]; 106.6
C-F: COC[CH]CO + fluorine atom, [F]; 114.2

COCC([SiH3])CO

C-C: COC[CH][SiH3] + [CH2]O; 83.6
C-C: [CH2]OC + OC[CH][SiH3]; 84.0
C-Si: COC[CH]CO + [SiH3]; 85.1
C-O: methoxy radical, C[O] + [CH2]C([SiH3])CO; 85.1
C-O: methyl radical, [CH3] + [O]CC([SiH3])CO; 85.4
C-H: COCC([SiH3])[CH]O + hydrogen atom, [H]; 92.6
Si-H: COCC([SiH2])CO + hydrogen atom, [H]; 92.7
C-O: [CH2]C([SiH3])COC + hydroxyl radical, [OH]; 93.8
C-H: CO[CH]C([SiH3])CO + hydrogen atom, [H]; 94.1
C-H: [CH2]OCC([SiH3])CO + hydrogen atom, [H]; 97.0
C-H: COC[C]([SiH3])CO + hydrogen atom, [H]; 97.2
O-H: COCC([SiH3])C[O] + hydrogen atom, [H]; 105.9

COCCC(CN)CO

C-C: COCC[CH]CO + [CH2]N; 80.9
C-O: methyl radical, [CH3] + NCC(CO)CC[O]; 84.0
C-O: methoxy radical, C[O] + [CH2]CC(CN)CO; 85.5
C-N: [CH2]C(CO)CCOC + amino radical, [NH2]; 85.8
C-C: [CH2]OC + [CH2]C(CN)CO; 85.9
C-C: COCC[CH]CN + [CH2]O; 87.4
C-C: [CH2]COC + NC[CH]CO; 90.2
C-H: COCCC([CH]N)CO + hydrogen atom, [H]; 90.8
C-H: COCCC([CH]O)CN + hydrogen atom, [H]; 93.0
C-H: CO[CH]CC(CN)CO + hydrogen atom, [H]; 94.6
C-O: [CH2]C(CN)CCOC + hydroxyl radical, [OH]; 96.2
C-H: COCC[C](CN)CO + hydrogen atom, [H]; 96.2
C-H: [CH2]OCCC(CN)CO + hydrogen atom, [H]; 96.8
C-H: COC[CH]C(CN)CO + hydrogen atom, [H]; 99.1
N-H: COCCC(C[NH])CO + hydrogen atom, [H]; 100.3
O-H: COCCC(CN)C[O] + hydrogen atom, [H]; 105.5

COc1ccc(C(C)CO)cc1

C-O: methyl radical, [CH3] + CC(CO)c1ccc([O])cc1; 64.7
C-C: C[CH]c1ccc(OC)cc1 + [CH2]O; 74.6
C-C: COc1ccc([CH]CO)cc1 + methyl radical, [CH3]; 78.6
C-H: COc1ccc([C](C)CO)cc1 + hydrogen atom, [H]; 88.8
C-H: COc1ccc(C(C)[CH]O)cc1 + hydrogen atom, [H]; 95.0
C-O: [CH2]C(C)c1ccc(OC)cc1 + hydroxyl radical, [OH]; 95.7
C-H: [CH2]Oc1ccc(C(C)CO)cc1 + hydrogen atom, [H]; 97.6
C-H: [CH2]C(CO)c1ccc(OC)cc1 + hydrogen atom, [H]; 101.4
C-O: methoxy radical, C[O] + CC(CO)c1cc[c]cc1; 102.0
C-C: COc1cc[c]cc1 + C[CH]CO; 103.4
O-H: COc1ccc(C(C)C[O])cc1 + hydrogen atom, [H]; 105.8
C-H: COc1c[c]c(C(C)CO)cc1 + hydrogen atom, [H]; 111.9
C-H: COc1[c]cc(C(C)CO)cc1 + hydrogen atom, [H]; 112.5

COc1ccc(C(CO)CCF)cc1

C-O: methyl radical, [CH3] + [O]c1ccc(C(CO)CCF)cc1; 64.8
C-C: COc1ccc([CH]CCF)cc1 + [CH2]O; 75.1
C-C: COc1ccc([CH]CO)cc1 + [CH2]CF; 79.1
C-H: COc1ccc([C](CO)CCF)cc1 + hydrogen atom, [H]; 89.2
C-C: [CH2]C(CO)c1ccc(OC)cc1 + [CH2]F; 91.7
C-O: [CH2]C(CCF)c1ccc(OC)cc1 + hydroxyl radical, [OH]; 94.6
C-H: COc1ccc(C([CH]O)CCF)cc1 + hydrogen atom, [H]; 96.2
C-H: [CH2]Oc1ccc(C(CO)CCF)cc1 + hydrogen atom, [H]; 98.0
C-H: COc1ccc(C([CH]CF)CO)cc1 + hydrogen atom, [H]; 99.4
C-H: COc1ccc(C(CO)C[CH]F)cc1 + hydrogen atom, [H]; 99.8
C-O: methoxy radical, C[O] + OCC(CCF)c1cc[c]cc1; 101.9
C-C: COc1cc[c]cc1 + OC[CH]CCF; 102.7
O-H: COc1ccc(C(C[O])CCF)cc1 + hydrogen atom, [H]; 105.2
C-H: COc1c[c]c(C(CO)CCF)cc1 + hydrogen atom, [H]; 111.3
C-F: [CH2]CC(CO)c1ccc(OC)cc1 + fluorine atom, [F]; 113.0
C-H: COc1[c]cc(C(CO)CCF)cc1 + hydrogen atom, [H]; 113.1